Reaction enthalpies from bond strengths, computed (isolated molecules, 298.15 K, bond dissociation enthalpies in kcal/mol, ±0.5 kcal/mol)

O=C(C=CCO)CCO + hydrogen bromide, Br → OCCBr + O=CC=CCO: ΔH 10.7 kcal/mol
  broken: C-C in O=C(C=CCO)CCO 86.3, Br-H in hydrogen bromide, Br 87.2
  formed: C-Br in OCCBr 72.4, C-H in O=CC=CCO 90.4

CCCNCCl + water, O → OCNCCl + ethane, CC: ΔH 7.3 kcal/mol
  broken: C-C in CCCNCCl 83.5, O-H in water, O 118.6
  formed: C-O in OCNCCl 93.8, C-H in ethane, CC 101.0

CC1CC(=O)N(S)C1 + chloromethane, CCl → ethane, CC + O=C1CC(Cl)CN1S: ΔH 0.1 kcal/mol
  broken: C-C in CC1CC(=O)N(S)C1 88.5, C-Cl in chloromethane, CCl 83.6
  formed: C-C in ethane, CC 90.0, C-Cl in O=C1CC(Cl)CN1S 82.0

CC=Cc1ccncc1 + bromine, BrBr → hydrogen bromide, Br + CC(Br)=Cc1ccncc1: ΔH -10.2 kcal/mol
  broken: H-C in CC=Cc1ccncc1 107.8, Br-Br in bromine, BrBr 46.0
  formed: H-Br in hydrogen bromide, Br 87.2, C-Br in CC(Br)=Cc1ccncc1 76.8